Conformers (computed, isolated molecules, atoms numbered as in the SMILES, hydrogens last, machine-learned potential, ±0.4 kJ/mol)

**CN[C@@H]1CCNC[C@H](/C=N/c2ccc3nccnc3c2)C1**

conformer,shape,energy above the lowest (kJ/mol)
1,C1-N2-C3-C4 -171°; C7-C8-C9-N10 -4°; C9-N10-C11-C12 133°,0.0
2,C1-N2-C3-C4 -74°; C7-C8-C9-N10 -104°; C9-N10-C11-C12 134°,2.0
3,C1-N2-C3-C4 -161°; C7-C8-C9-N10 119°; C9-N10-C11-C12 132°,3.8
4,C1-N2-C3-C4 -64°; C7-C8-C9-N10 -94°; C9-N10-C11-C12 -132°,4.0
5,C1-N2-C3-C4 -71°; C7-C8-C9-N10 121°; C9-N10-C11-C12 131°,5.0

**CN[C@@H]1CCNC[C@@H](F)[C@@H]1[P@@](C)[C@H](C)C(=O)Nc1ccno1**

conformer,shape,energy above the lowest (kJ/mol)
1,C1-N2-C3-C4 -81°; C8-C10-P11-C12 -30°; C10-P11-C13-C14 166°; P11-C13-C15-O16 79°; C13-C15-N17-C18 162°,0.0
2,C1-N2-C3-C4 -175°; C8-C10-P11-C12 -36°; C10-P11-C13-C14 -172°; P11-C13-C15-O16 81°; C13-C15-N17-C18 175°,0.5
3,C1-N2-C3-C4 -167°; C8-C10-P11-C12 -26°; C10-P11-C13-C14 -171°; P11-C13-C15-O16 -132°; C13-C15-N17-C18 -175°,2.2
4,C1-N2-C3-C4 -65°; C8-C10-P11-C12 51°; C10-P11-C13-C14 -149°; P11-C13-C15-O16 -145°; C13-C15-N17-C18 -176°,4.9
5,C1-N2-C3-C4 -73°; C8-C10-P11-C12 37°; C10-P11-C13-C14 102°; P11-C13-C15-O16 90°; C13-C15-N17-C18 176°; hydrogen bond N2-H···O16 2.12 Å,9.5

**CN[C@@H]1CCNC[C@@H](F)[C@H]1[P@@](C)[C@H](C)C(=O)Nc1ccno1**

conformer,shape,energy above the lowest (kJ/mol)
1,C1-N2-C3-C4 -84°; C8-C10-P11-C12 -149°; C10-P11-C13-C14 -56°; P11-C13-C15-O16 128°; C13-C15-N17-C18 179°,0.0
2,C1-N2-C3-C4 -114°; C8-C10-P11-C12 76°; C10-P11-C13-C14 -177°; P11-C13-C15-O16 94°; C13-C15-N17-C18 175°; hydrogen bond N17-H···N2 1.85 Å,1.1
3,C1-N2-C3-C4 71°; C8-C10-P11-C12 -53°; C10-P11-C13-C14 -170°; P11-C13-C15-O16 59°; C13-C15-N17-C18 175°,3.3
4,C1-N2-C3-C4 -178°; C8-C10-P11-C12 -176°; C10-P11-C13-C14 -48°; P11-C13-C15-O16 120°; C13-C15-N17-C18 180°,6.7
5,C1-N2-C3-C4 -80°; C8-C10-P11-C12 84°; C10-P11-C13-C14 -172°; P11-C13-C15-O16 -128°; C13-C15-N17-C18 180°; hydrogen bond N2-H···O16 2.19 Å,7.5

**CN[C@@H]1CCNC[C@@H](F)[C@H]1[P@](C)[C@H](C)C(=O)Nc1ccno1**

conformer,shape,energy above the lowest (kJ/mol)
1,C1-N2-C3-C4 -91°; C8-C10-P11-C12 -48°; C10-P11-C13-C14 174°; P11-C13-C15-O16 89°; C13-C15-N17-C18 169°; hydrogen bond N17-H···N2 1.89 Å,0.0
2,C1-N2-C3-C4 47°; C8-C10-P11-C12 -23°; C10-P11-C13-C14 21°; P11-C13-C15-O16 -138°; C13-C15-N17-C18 176°; hydrogen bond N17-H···N2 1.81 Å,6.2
3,C1-N2-C3-C4 -77°; C8-C10-P11-C12 37°; C10-P11-C13-C14 -74°; P11-C13-C15-O16 -128°; C13-C15-N17-C18 179°,9.3
4,C1-N2-C3-C4 -77°; C8-C10-P11-C12 44°; C10-P11-C13-C14 88°; P11-C13-C15-O16 107°; C13-C15-N17-C18 172°,12.6
5,C1-N2-C3-C4 -175°; C8-C10-P11-C12 33°; C10-P11-C13-C14 -109°; P11-C13-C15-O16 86°; C13-C15-N17-C18 173°,23.7

**CN[C@@H]1CCNC[C@H](F)[C@@H]1[P@@](C)[C@H](C)C(=O)Nc1ccno1**

conformer,shape,energy above the lowest (kJ/mol)
1,C1-N2-C3-C4 -58°; C8-C10-P11-C12 67°; C10-P11-C13-C14 88°; P11-C13-C15-O16 85°; C13-C15-N17-C18 174°,0.0
2,C1-N2-C3-C4 -85°; C8-C10-P11-C12 161°; C10-P11-C13-C14 -161°; P11-C13-C15-O16 57°; C13-C15-N17-C18 179°,4.2
3,C1-N2-C3-C4 -163°; C8-C10-P11-C12 -51°; C10-P11-C13-C14 177°; P11-C13-C15-O16 -127°; C13-C15-N17-C18 -177°,9.5
4,C1-N2-C3-C4 -59°; C8-C10-P11-C12 63°; C10-P11-C13-C14 106°; P11-C13-C15-O16 -40°; C13-C15-N17-C18 -170°,21.0
5,C1-N2-C3-C4 -52°; C8-C10-P11-C12 -62°; C10-P11-C13-C14 -178°; P11-C13-C15-O16 -122°; C13-C15-N17-C18 -174°,21.9

**CNC1CCNCC1**

conformer,shape,energy above the lowest (kJ/mol)
1,C1-N2-C3-C4 72°; N2 on C3 equatorial,0.0
2,C1-N2-C3-C4 73°; N2 on C3 axial,3.0
3,C1-N2-C3-C4 170°; N2 on C3 axial,7.0
4,C1-N2-C3-C4 -62°; N2 on C3 equatorial,7.2
5,C1-N2-C3-C4 162°,26.9